Relaxed molecules, calculated positions (Å). Atoms in the order of the SMILES, hydrogens last

COc1ccc(CSC[S@](C)=O)cc1

Double bond: S10=O12
Aromatic bonds: C3:C4, C3:C14, C4:C5, C5:C6, C6:C13, C13:C14

Positions:
C1 -0.448 -4.087 2.286
O2 -1.131 -3.721 1.102
C3 -0.650 -2.644 0.425
C4 -1.330 -2.317 -0.753
C5 -0.917 -1.240 -1.513
C6 0.183 -0.465 -1.126
C7 0.627 0.710 -1.939
S8 -0.523 2.128 -1.859
C9 -0.698 2.333 -0.089
S10 0.699 3.097 0.797
C11 0.726 4.646 -0.099
O12 1.930 2.364 0.405
C13 0.845 -0.795 0.049
C14 0.439 -1.880 0.829
H15 0.593 -4.337 2.078
H16 -0.487 -3.288 3.028
H17 -0.961 -4.962 2.669
H18 -2.174 -2.923 -1.048
H19 -1.454 -0.987 -2.418
H20 0.649 0.470 -3.003
H21 1.610 1.049 -1.629
H22 -0.847 1.364 0.388
H23 -1.572 2.958 0.096
H24 -0.191 5.197 0.102
H25 0.836 4.431 -1.161
H26 1.585 5.198 0.275
H27 1.682 -0.189 0.370
H28 0.979 -2.109 1.735

NC(=O)CO[SiH2]C1CCC1

Double bond: C2=O3

Positions:
N1 0.201 -1.225 -3.881
C2 -0.888 -0.723 -3.266
O3 -1.900 -0.361 -3.834
C4 -0.787 -0.628 -1.755
O5 0.472 -1.075 -1.287
Si6 0.821 -1.107 0.324
C7 0.692 0.559 1.127
C8 0.944 0.618 2.665
C9 -0.199 1.648 2.775
C10 -0.719 1.161 1.408
H11 0.196 -1.314 -4.879
H12 0.998 -1.496 -3.336
H13 -1.599 -1.229 -1.339
H14 -0.964 0.415 -1.487
H15 2.185 -1.658 0.408
H16 -0.137 -2.004 1.015
H17 1.318 1.299 0.623
H18 1.937 0.915 2.996
H19 0.676 -0.321 3.152
H20 0.187 2.664 2.704
H21 -0.867 1.578 3.631
H22 -1.469 0.378 1.527
H23 -1.096 1.905 0.710

CC(=O)O[C@H]1CC[C@H]1CC#N

Double bond: C2=O3
Triple bond: C10#N11

Positions:
C1 -0.866 -1.752 -2.533
C2 -1.031 -0.518 -1.706
O3 -1.327 0.573 -2.114
O4 -0.773 -0.769 -0.394
C5 -0.814 0.366 0.456
C6 -0.866 0.049 1.950
C7 0.089 1.249 2.167
C8 0.497 1.153 0.676
C9 1.752 0.303 0.504
C10 2.037 -0.020 -0.894
N11 2.254 -0.276 -2.001
H12 -1.371 -1.617 -3.483
H13 -1.251 -2.623 -2.008
H14 0.200 -1.894 -2.709
H15 -1.612 1.033 0.140
H16 -1.838 0.067 2.433
H17 -0.376 -0.899 2.163
H18 0.883 1.129 2.901
H19 -0.454 2.168 2.376
H20 0.593 2.081 0.119
H21 2.612 0.835 0.912
H22 1.659 -0.637 1.050

C=C/C=C/C=C/C=C\C(F)(F)F

Double bonds: C1=C2, C3=C4, C5=C6, C7=C8

Positions:
C1 -3.902 0.325 3.162
C2 -2.622 0.193 2.789
C3 -2.186 0.200 1.409
C4 -0.897 0.063 1.035
C5 -0.465 0.067 -0.340
C6 0.824 -0.067 -0.719
C7 1.193 -0.052 -2.118
C8 2.401 -0.169 -2.690
C9 3.722 -0.353 -2.026
F10 4.306 -1.488 -2.440
F11 4.558 0.645 -2.352
F12 3.674 -0.403 -0.693
H13 -4.688 0.446 2.429
H14 -4.188 0.315 4.203
H15 -1.853 0.073 3.544
H16 -2.949 0.321 0.648
H17 -0.133 -0.059 1.796
H18 -1.232 0.184 -1.100
H19 1.588 -0.183 0.035
H20 0.362 0.075 -2.804
H21 2.487 -0.133 -3.766